**Conformers, calculated (gas phase, atoms numbered as in the SMILES, hydrogens last, from a machine-learned potential, ±0.1 kcal/mol)**

**C1CC[C@@]23COCC[C@H]2CCNCC[C@H]3OC1**

conformer: shape, energy above the lowest (kcal/mol)
- 1: C3 on C4 axial; C15 on C4 equatorial; C10 on C9 equatorial, 0.00
- 2: C3 on C4 axial; C15 on C4 equatorial; C10 on C9 equatorial, 4.67
- 3: C3 on C4 axial; C15 on C4 equatorial; C10 on C9 equatorial, 5.70
- 4: C3 on C4 axial; C15 on C4 equatorial; C10 on C9 equatorial, 6.72
- 5: C3 on C4 axial; C15 on C4 equatorial; C10 on C9 equatorial, 6.96

**C[C@@H]1C[C@H](N(C)C)C(=O)O1**

- 1: C3-C4-N5-C6 -70°, 0.00
- 2: C3-C4-N5-C6 175°, 0.41
- 3: C3-C4-N5-C6 67°, 1.18

**COC(=O)[C@@H]1NC(=O)NC1=O**

- 1: C1-O2-C3-O4 3°; O2-C3-C5-N6 -169°, 0.00
- 2: C1-O2-C3-O4 -2°; O2-C3-C5-N6 41°, 1.50
- 3: C1-O2-C3-O4 -175°; O2-C3-C5-N6 -165°, 6.45

**CCOCO[C@@H]1CC[C@@H](NC[C@@H]2CCNC2)c2ccccc21**

- 1: C1-C2-O3-C4 177°; C2-O3-C4-O5 66°; O3-C4-O5-C6 64°; C4-O5-C6-C7 -175°; C8-C9-N10-C11 -150°, 0.00
- 2: C1-C2-O3-C4 -176°; C2-O3-C4-O5 70°; O3-C4-O5-C6 64°; C4-O5-C6-C7 -105°; C8-C9-N10-C11 -64°, 0.61
- 3: C1-C2-O3-C4 -95°; C2-O3-C4-O5 69°; O3-C4-O5-C6 65°; C4-O5-C6-C7 -175°; C8-C9-N10-C11 -71°, 0.95
- 4: C1-C2-O3-C4 176°; C2-O3-C4-O5 66°; O3-C4-O5-C6 -153°; C4-O5-C6-C7 -71°; C8-C9-N10-C11 -80°, 1.12
- 5: C1-C2-O3-C4 179°; C2-O3-C4-O5 -176°; O3-C4-O5-C6 59°; C4-O5-C6-C7 179°; C8-C9-N10-C11 -70°, 1.88

**CCOCO[C@@H]1CC[C@@H](NC[C@H]2CCNC2)c2ccccc21**

- 1: C1-C2-O3-C4 -177°; C2-O3-C4-O5 -65°; O3-C4-O5-C6 -69°; C4-O5-C6-C7 -88°; C8-C9-N10-C11 -76°, 0.00
- 2: C1-C2-O3-C4 -178°; C2-O3-C4-O5 177°; O3-C4-O5-C6 -72°; C4-O5-C6-C7 -93°; C8-C9-N10-C11 -172°, 1.26
- 3: C1-C2-O3-C4 72°; C2-O3-C4-O5 -87°; O3-C4-O5-C6 -80°; C4-O5-C6-C7 -91°; C8-C9-N10-C11 -170°, 1.40
- 4: C1-C2-O3-C4 -178°; C2-O3-C4-O5 69°; O3-C4-O5-C6 66°; C4-O5-C6-C7 -101°; C8-C9-N10-C11 -67°, 2.24
- 5: C1-C2-O3-C4 -174°; C2-O3-C4-O5 -68°; O3-C4-O5-C6 171°; C4-O5-C6-C7 -86°; C8-C9-N10-C11 -56°, 2.46

**CCOCO[C@@H]1CC[C@H](NC[C@H]2CCNC2)c2ccccc21**

- 1: C1-C2-O3-C4 179°; C2-O3-C4-O5 65°; O3-C4-O5-C6 57°; C4-O5-C6-C7 -176°; C8-C9-N10-C11 58°, 0.00
- 2: C1-C2-O3-C4 180°; C2-O3-C4-O5 175°; O3-C4-O5-C6 -72°; C4-O5-C6-C7 -96°; C8-C9-N10-C11 -71°, 3.93
- 3: C1-C2-O3-C4 180°; C2-O3-C4-O5 -178°; O3-C4-O5-C6 68°; C4-O5-C6-C7 -100°; C8-C9-N10-C11 -71°, 4.20
- 4: C1-C2-O3-C4 -68°; C2-O3-C4-O5 -63°; O3-C4-O5-C6 169°; C4-O5-C6-C7 -171°; C8-C9-N10-C11 59°, 4.39
- 5: C1-C2-O3-C4 62°; C2-O3-C4-O5 58°; O3-C4-O5-C6 -154°; C4-O5-C6-C7 -75°; C8-C9-N10-C11 -56°, 4.56